# Conformers (computed, gas phase, atoms numbered as in the SMILES, hydrogens last, machine-learned potential, ±0.1 kcal/mol)

## C=C[C@@H]1C(=O)N[C@H]1[S@](C)=O

conformer: shape | relative energy (kcal/mol)
1: C1-C2-C3-C4 120°; N6-C7-S8-C9 176° | 0.00
2: C1-C2-C3-C4 -10°; N6-C7-S8-C9 177° | 0.05
3: C1-C2-C3-C4 -130°; N6-C7-S8-C9 55° | 0.47
4: C1-C2-C3-C4 134°; N6-C7-S8-C9 -67° | 1.02

## CN(C)c1ccc(C2CCC2)s1

1: C1-N2-C4-C5 -147°; C6-C7-C8-C9 121° | 0.00
2: C1-N2-C4-C5 -12°; C6-C7-C8-C9 110° | 0.47
3: C1-N2-C4-C5 -147°; C6-C7-C8-C9 48° | 0.89
4: C1-N2-C4-C5 12°; C6-C7-C8-C9 134° | 1.43